# Bonds broken and formed (computed, gas phase, 298.15 K, bond dissociation enthalpies in kJ/mol, ±2 kJ/mol)

NCC1C=CNC=C1 + Cl -> NCCl + C1=CNC=CC1: ΔH 25.2 kJ/mol
  broken: C-C in NCC1C=CNC=C1 234.4, Cl-H in Cl 431.1
  formed: C-Cl in NCCl 342.8, C-H in C1=CNC=CC1 297.5